A distorted molecule: computed positions (Å) and forces (eV/Å, ±0.009); atoms in the order of the SMILES, hydrogens last

C#C/C=C\c1cccc(OC)c1

Energy above the relaxed shape: 0.451 eV

Positions:
C1 1.745 -2.870 -0.868
C2 0.871 -2.755 -0.062
C3 -0.147 -2.729 0.915
C4 -0.864 -1.707 1.302
C5 -0.895 -0.296 0.898
C6 -1.776 0.550 1.516
C7 -1.864 1.912 1.102
C8 -0.946 2.469 0.178
C9 -0.042 1.557 -0.406
O10 0.785 2.104 -1.364
C11 1.776 1.256 -1.949
C12 0.043 0.225 -0.062
H13 2.556 -2.945 -1.583
H14 -0.377 -3.662 1.397
H15 -1.628 -1.921 2.118
H16 -2.506 0.149 2.269
H17 -2.560 2.601 1.609
H18 -0.961 3.436 -0.124
H19 2.317 1.872 -2.632
H20 2.422 0.800 -1.202
H21 1.286 0.463 -2.519
H22 0.722 -0.460 -0.497

Forces:
C1 1.783 -0.148 -1.561
C2 -0.743 -0.020 0.704
C3 0.794 -1.443 -0.432
C4 -2.637 1.868 2.008
C5 1.828 -0.345 -0.809
C6 -1.747 1.146 0.280
C7 0.813 0.594 0.372
C8 -0.868 -4.467 1.459
C9 0.910 0.577 -0.816
O10 0.108 -0.082 0.308
C11 -1.110 -0.313 0.272
C12 -1.863 -0.088 1.256
H13 -0.645 0.044 0.523
H14 0.161 -0.354 0.009
H15 1.016 0.191 -1.112
H16 0.862 0.508 -0.820
H17 0.281 -0.578 -0.363
H18 -0.078 2.659 -0.732
H19 0.443 0.401 -0.245
H20 0.113 0.134 0.089
H21 0.051 -0.064 0.041
H22 0.529 -0.220 -0.428